Relaxed molecules: calculated positions (Å); atoms in no particular order

18
C6H10N2
H 1.958 1.884 -1.445
H 3.007 1.231 0.569
C 0.642 -0.924 0.716
C 0.436 0.454 -1.176
H -3.245 0.070 0.409
H -1.853 -0.804 -1.470
C -2.168 0.227 0.401
H 0.183 -1.631 1.390
H 2.327 -0.575 1.931
H -1.699 -1.830 -0.058
C -1.480 -0.835 -0.446
H -1.807 0.195 1.428
C 1.808 -0.347 1.015
N -0.026 -0.710 -0.514
C 1.600 1.036 -0.886
H -1.968 1.224 0.008
H -0.185 0.822 -1.978
N 2.471 0.514 0.105

SMILES: CCN1C=CNC=C1


22
C9H8F3NO
F 2.229 2.209 1.253
H 0.949 -2.518 -1.006
C 1.699 1.065 1.695
C -0.728 -1.679 1.603
C -0.740 2.172 -1.740
H -0.009 -3.600 0.019
O 0.360 1.030 1.548
F 1.961 0.957 2.984
N -0.945 -0.214 -1.623
C -0.111 1.004 0.232
C -0.034 -2.682 -0.563
H -1.027 -0.850 2.227
C -0.241 2.202 -0.447
C -1.066 0.938 -2.281
H -0.864 3.079 -2.313
C -0.418 -1.525 0.312
H 0.047 3.124 0.037
H -0.699 -2.661 2.054
H -0.740 -2.791 -1.383
F 2.313 0.080 1.046
H -1.446 0.864 -3.293
C -0.492 -0.205 -0.361

SMILES: C=C(C)c1ncccc1OC(F)(F)F


17
C6H8BrClS
Cl -2.088 0.220 2.541
H -2.343 0.341 -0.341
C -0.565 0.454 1.633
C -1.006 -1.295 -0.186
C 2.362 1.195 -1.509
S 1.598 -0.629 0.365
H -0.728 1.266 0.929
H -2.587 -1.039 -1.540
Br 4.154 1.044 -0.966
C 1.376 0.513 -0.931
C -2.024 -0.621 -0.719
H 0.187 0.756 2.354
H -0.738 -2.264 -0.588
H 0.369 0.624 -1.314
H -0.040 -1.611 1.677
C -0.133 -0.819 0.933
H 2.205 1.865 -2.339

SMILES: C=C[C@H](CCl)S/C=C\Br